# Reaction enthalpies from bond strengths (calculated, isolated molecules, 298.15 K, bond dissociation enthalpies in kJ/mol, machine-learned potential, ±1.8 kJ/mol)

CC(O)CO + hydrogen bromide, Br → CC(Br)CO + water, O; broken C-O in CC(O)CO 407.5, Br-H in hydrogen bromide, Br 364.7; formed C-Br in CC(Br)CO 304.9, O-H in water, O 496.4; ΔH 772.2 - 801.3 = -29.1 kJ/mol